A relaxed molecule, computed positions (Å). Atoms in the order of the SMILES, hydrogens last

COC(=O)/C=C/[C@@H](F)C=O

C1: at (-2.344, -2.163, -1.708)
O2: at (-1.557, -1.719, -0.597)
C3: at (-0.958, -0.534, -0.783)
O4: at (-1.058, 0.117, -1.793)
C5: at (-0.172, -0.152, 0.411)
C6: at (0.492, 1.002, 0.419)
C7: at (1.319, 1.473, 1.565)
F8: at (1.273, 0.580, 2.616)
C9: at (2.771, 1.619, 1.132)
O10: at (3.143, 2.514, 0.419)
H11: at (-2.750, -3.122, -1.413)
H12: at (-3.141, -1.453, -1.910)
H13: at (-1.722, -2.261, -2.594)
H14: at (-0.166, -0.826, 1.255)
H15: at (0.463, 1.650, -0.450)
H16: at (0.966, 2.443, 1.921)
H17: at (3.443, 0.832, 1.510)

Bonds of each atom but hydrogen, with their lengths:
C1: O2 1.432, H11 1.082, H12 1.086, H13 1.087
O2: C1 1.432, C3 1.341
C3: O2 1.341, O4 1.206, C5 1.480
O4: C3 1.206
C5: C3 1.480, C6 1.331, H14 1.080
C6: C5 1.331, C7 1.490, H15 1.084
C7: C6 1.490, F8 1.380, C9 1.522, H16 1.092
F8: C7 1.380
C9: C7 1.522, O10 1.203, H17 1.102
O10: C9 1.203